# Reaction thermochemistry, computed (gas phase, 298.15 K, ±0.8 kcal/mol)

reaction: ΔH (kcal/mol)
Fc1ccc(C2C=CCC=C2)cc1 + nitric acid (O[N+](=O)[O-]) → O=[N+]([O-])c1cc(C2C=CCC=C2)ccc1F + water (O): -23.8
Fc1ccc(C2C=CCC=C2)cc1 + chlorine (ClCl) → Fc1ccc(C2C=CCC=C2)cc1Cl + hydrogen chloride (Cl): -27.0
Fc1ccc(C2C=CCC=C2)cc1 + chlorine (ClCl) → Fc1ccc(C2C=CCC=C2)c(Cl)c1 + hydrogen chloride (Cl): -28.4
Fc1ccc(C2C=CCC=C2)cc1 + hydrogen bromide (Br) → Fc1ccc(C2C=CCC(Br)C2)cc1: -16.4
N#CC1C=CCC=C1 + hydrogen chloride (Cl) → N#CC1C=CCCC1Cl: -14.0
N#CC1C=CCC=C1 + hydrogen chloride (Cl) → N#CC1C=CCC(Cl)C1: -15.0
N#CC1C=CCC=C1 + water (O) → N#CC1C=CCC(O)C1: -10.2
N#CC1C=CCC=C1 + chlorine (ClCl) → N#CC1(Cl)C=CCC=C1 + hydrogen chloride (Cl): -26.5
N#CCC1C=CC(C2CC2)C=C1 + methane (C) → hydrogen cyanide (C#N) + CCC1C=CC(C2CC2)C=C1: 10.4
N#CCC1C=CC(C2CC2)C=C1 + bromine (BrBr) → N#CCC1C=CC(C2CC2)C(Br)C1Br: -27.5
N#CCC1C=CC(C2CC2)C=C1 + hydrogen ([H][H]) → N#CCC1C=CC(C2CC2)CC1: -27.3
N#CCC1C=CC(C2CC2)C=C1 + chlorine (ClCl) → N#CCC1C=CC(C2CC2Cl)C=C1 + hydrogen chloride (Cl): -28.6
N#CCC1C=CC(c2ccc(Cl)cc2)C=C1 + chlorine (ClCl) → N#CCC1C=CC(c2ccc(Cl)c(Cl)c2)C=C1 + hydrogen chloride (Cl): -27.5
N#CCC1C=CC(c2ccc(Cl)cc2)C=C1 + nitric acid (O[N+](=O)[O-]) → N#CCC1C=CC(c2ccc(Cl)c([N+](=O)[O-])c2)C=C1 + water (O): -24.0
N#CCC1C=CC(c2ccc(Cl)cc2)C=C1 + methane (C) → acetonitrile (CC#N) + CC1C=CC(c2ccc(Cl)cc2)C=C1: 2.6
N#CCC1C=CC(c2ccc(Cl)cc2)C=C1 + hydrogen ([H][H]) → N#CCC1C=CC(c2ccc(Cl)cc2)CC1: -27.4
N#CCC1C=CCC=C1 + methane (C) → acetonitrile (CC#N) + CC1C=CCC=C1: 2.2
N#CCC1C=CCC=C1 + chlorine (ClCl) → N#CCC1(Cl)C=CCC=C1 + hydrogen chloride (Cl): -31.1
N#CCC1C=CCC=C1 + water (O) → N#CCC1C=CCC(O)C1: -9.3
N#CCC1C=CCC=C1 + hydrogen ([H][H]) → N#CCC1C=CCCC1: -27.3
N#Cc1ccc(C2C=CC(CC(=O)O)C=C2)cc1 + bromine (BrBr) → N#Cc1ccc(C2C=CC(CC(=O)O)C(Br)C2Br)cc1: -27.7
N#Cc1ccc(C2C=CC(CC(=O)O)C=C2)cc1 + water (O) → N#Cc1ccc(C2C=CC(CC(=O)O)C(O)C2)cc1: -9.8
N#Cc1ccc(C2C=CC(CC(=O)O)C=C2)cc1 + nitric acid (O[N+](=O)[O-]) → N#Cc1ccc(C2C=CC(CC(=O)O)C=C2)cc1[N+](=O)[O-] + water (O): -25.4
N#Cc1ccc(C2C=CC(CC(=O)O)C=C2)cc1 + water (O) → NC(=O)c1ccc(C2C=CC(CC(=O)O)C=C2)cc1: -17.4
N#Cc1ccc(C2C=CC(CCO)C=C2)cc1 + nitric acid (O[N+](=O)[O-]) → N#Cc1ccc(C2C=CC(CCO)C=C2)c([N+](=O)[O-])c1 + water (O): -24.6
N#Cc1ccc(C2C=CC(CCO)C=C2)cc1 + chlorine (ClCl) → N#Cc1ccc(C2C=CC(CCO)C=C2)cc1Cl + hydrogen chloride (Cl): -27.4
N#Cc1ccc(C2C=CC(CCO)C=C2)cc1 + chlorine (ClCl) → N#Cc1ccc(C2(Cl)C=CC(CCO)C=C2)cc1 + hydrogen chloride (Cl): -29.7
N#Cc1ccc(C2C=CC(CCO)C=C2)cc1 + hydrogen bromide (Br) → N#Cc1ccc(C2C=CC(CCO)C(Br)C2)cc1: -15.2
N#Cc1ccc(C2C=CCC=C2)cc1 + hydrogen chloride (Cl) → N#Cc1ccc(C2C=CCC(Cl)C2)cc1: -14.3
N#Cc1ccc(C2C=CCC=C2)cc1 + water (O) → NC(=O)c1ccc(C2C=CCC=C2)cc1: -17.2
N#Cc1ccc(C2C=CCC=C2)cc1 + hydrogen bromide (Br) → N#Cc1ccc(C2C=CCCC2Br)cc1: -16.3
N#Cc1ccc(C2C=CCC=C2)cc1 + methane (C) → hydrogen cyanide (C#N) + Cc1ccc(C2C=CCC=C2)cc1: 9.6